## Electron affinities of radicals (computed, gas phase, 298.15 K, machine-learned potential, ±0.6 kcal/mol)

radical	anion	electron affinity (kcal/mol)
FC(F)(F)c1cccc2ccc([S])cc12	FC(F)(F)c1cccc2ccc([S-])cc12	63.4